Conformers of C=C(C(N)=O)[C@H]1CO1 (calculated, isolated molecules, atoms numbered as in the SMILES, hydrogens last, ±0.004 eV)

conformer: shape | energy above the lowest (eV)
1: C1-C2-C3-N4 -166°; C2-C3-N4-H11 20°; C1-C2-C6-C7 50°; hydrogen bond N4-H···O8 2.11 Å | 0.000
2: C1-C2-C3-N4 -23°; C2-C3-N4-H11 -20°; C1-C2-C6-C7 -67° | 0.015
3: C1-C2-C3-N4 170°; C2-C3-N4-H11 -172°; C1-C2-C6-C7 -79° | 0.052
4: C1-C2-C3-N4 -34°; C2-C3-N4-H11 -173°; C1-C2-C6-C7 32° | 0.118
5: C1-C2-C3-N4 14°; C2-C3-N4-H11 172°; C1-C2-C6-C7 14° | 0.185